**Geometry, computed (isolated molecules, Å, at the energy minimum)**

20
C6H9FO4
H 1.6595 -1.7126 3.7775
C 0.6215 -0.4210 2.4467
H 0.4551 0.2296 -3.0654
O 0.3883 -1.3919 1.5307
C -0.4530 0.7791 -3.3021
O 0.8255 0.4428 -0.4517
H 1.9687 0.0261 4.0191
C -0.2752 -0.0223 -0.3387
F -1.3286 -0.0842 -3.9386
O -1.3361 0.3209 -1.0812
C -1.0938 1.3376 -2.0629
H -2.0739 1.7435 -2.2949
H -0.4548 2.1100 -1.6385
C 1.8138 -0.7554 3.2845
H -1.5655 -0.7855 1.1768
H -0.8790 -2.0188 0.0970
O -0.0666 0.5593 2.5452
H -0.2203 1.5932 -3.9887
H 2.6868 -0.8481 2.6421
C -0.6725 -1.1022 0.6432

Structure: CC(=O)OCC(=O)OCCF

22
C8H12N2
C 0.0705 -1.1972 2.2577
H 1.6702 -2.3564 0.5210
H -2.1886 -0.4699 1.0653
N 0.4151 -0.8637 3.3108
H -1.3050 2.7972 -0.3243
H 2.0285 -0.0361 0.4861
C 0.5743 0.4070 -0.8559
C 0.9578 -1.7071 0.0160
C -0.3238 -1.5874 0.8998
C 0.6248 1.9097 -1.1641
H -0.1820 1.0605 1.0193
H -1.5000 1.6549 -1.6748
N 1.6184 -0.4518 -0.3440
H -1.7846 -0.9843 -0.5768
H -0.7677 -2.5821 0.9687
H 0.6603 -2.1985 -0.9125
H 0.1738 -0.0891 -1.7480
C -0.8968 1.9131 -0.8048
H 0.9296 2.2249 -2.1582
C -1.3727 -0.5816 0.3512
H 1.1925 2.4554 -0.4108
C -0.5948 0.6824 0.0781

Structure: N#C[C@@H]1CN[C@@H]2CC[C@H]2C1

22
C8H12N2
H 1.9318 1.2322 -1.8050
C 0.0058 -1.8246 0.3030
H 2.8436 1.6229 -0.3211
H -2.3011 0.8294 0.1413
H 1.2667 0.2639 1.0131
C -1.3384 0.3892 0.4001
H -1.1728 0.5407 1.4687
C -0.1770 0.9098 -0.4090
H 0.7216 2.5963 0.6821
C 0.6331 2.2226 -0.3372
H 0.2288 -1.7858 1.3789
H -0.3717 0.7176 -1.4684
C 1.8715 1.3524 -0.7246
H 1.9350 -1.6801 -0.3229
C -2.3699 -1.8120 0.8902
H -0.0879 -2.8712 0.0184
N 1.0623 -1.1975 -0.4992
H 0.3502 3.0335 -1.0021
C 1.1119 0.1841 -0.0763
N -3.1563 -2.3444 1.5505
C -1.3573 -1.1275 0.0849
H -1.6301 -1.2518 -0.9653

Structure: N#C[C@@H]1CN[C@H]2CC[C@@H]2C1

22
C8H12N2
C 0.9340 0.7400 0.3382
C -1.4793 -0.0956 -0.9869
C 1.5239 -1.1825 1.0636
H 1.8937 1.1860 0.0804
H -0.9928 -1.4216 0.5957
C 1.0303 0.1172 1.7446
H 0.1378 2.2206 -0.7891
H 1.1801 -2.1311 1.4715
H 1.4074 -0.8636 -1.1768
H -2.5076 -0.4547 -1.0503
H -1.7931 0.8488 0.9018
H 0.0457 -0.0157 2.1910
N -0.6682 0.5745 -3.3888
H -2.0937 1.9237 -0.4578
C 0.8626 -0.7005 -0.2479
H -0.6209 -2.0952 -0.9818
H 1.6794 0.6071 2.4655
N -0.0974 1.7153 0.0550
C -0.5790 -1.1833 -0.3868
C -1.4267 1.1505 -0.0817
H 2.6090 -1.2004 0.9817
C -1.0450 0.2606 -2.3410

Structure: N#C[C@@H]1CN[C@H]2CC[C@H]2C1

53
C20H30N2O
H 1.1824 -2.5027 -0.3029
C -3.9226 1.7196 1.6474
C -0.4925 -1.6749 -2.8380
H -1.7505 -2.7450 0.8380
C 0.5309 -1.6309 -0.3868
H -3.0244 0.4671 -0.7791
H 6.5097 1.2973 1.0911
H -2.8024 0.2486 3.4594
H -2.8019 -0.3847 -3.1211
H 0.2428 -2.1000 1.7158
C 0.1222 0.0011 1.6325
C -0.6380 -1.9949 -1.3486
H -2.7803 -1.9204 -1.0540
H -4.4206 1.7219 2.6264
C -2.0714 0.0821 -1.1446
O 2.6011 -0.5377 -0.0505
H -1.2244 -2.2810 -3.3795
H 0.9736 0.4609 -0.8317
C 3.4700 1.3658 -1.2959
H 4.4388 3.0292 -2.2291
C -0.1405 -1.3672 1.0009
H -4.0514 2.6987 1.1899
H -4.4366 0.9944 1.0175
H -1.3058 0.7190 -0.7013
H 1.1777 0.0813 1.8913
H -2.7210 -1.8327 2.6060
H 4.6805 -0.3550 1.3543
C -0.7406 0.1855 2.8740
H 0.0161 0.3028 -2.8953
H 6.3908 3.0032 -0.7097
C -2.2220 0.2135 2.5232
H -0.5590 -0.6322 3.5775
H -0.7552 -3.0807 -1.2744
N -2.5055 1.4047 1.7264
H -0.4716 1.1111 3.3903
C 3.5440 0.4136 -0.2823
H 0.4887 -1.9741 -3.2099
C -1.9967 0.1988 -2.6636
C 5.5969 2.2806 -0.5896
C -1.8922 -1.3718 -0.7193
C 5.6616 1.3220 0.4213
N -0.7383 -0.2885 -3.2194
H -0.1027 0.8124 0.9407
H 2.6318 1.3962 -1.9745
H -2.0264 2.1873 2.1541
C 4.6454 0.3951 0.5769
C 4.5021 2.2938 -1.4392
C -1.6448 -1.6568 0.7675
C -2.6166 -1.0866 1.8141
H 1.7493 -0.7120 -1.9122
H -2.1336 1.2338 -2.9770
C 1.4441 -0.5241 -0.8784
H -3.6105 -0.9879 1.3716

Structure: CN[C@@H]1CC[C@@H]2[C@H](COc3ccccc3)[C@@H]3CNCC[C@@H]3[C@@H]2C1